Computed proton affinities of CC(=O)OC(N)C(=O)NCCc1ccccc1 (isolated molecules, 298.15 K, ±0.6 kcal/mol)

ion formed                        atom  proton affinity (kcal/mol)
CC(=O)OC(N)C(=[OH+])NCCc1ccccc1   O     221.5
CC(=O)OC([NH3+])C(=O)NCCc1ccccc1  N     219.4